Conformers, computed (gas phase, atoms numbered as in the SMILES, hydrogens last, ±0.4 kJ/mol)

CC(=O)O/C(CCO)=N/O

| conformer | shape | ΔE (kJ/mol) |
| --- | --- | --- |
| 1 | C1-C2-O4-C5 -175°; C2-O4-C5-C6 -98°; O4-C5-C6-C7 104°; C5-C6-C7-O8 -72°; C6-C7-O8-H18 71°; hydrogen bond O8-H···O3 1.96 Å | 0.00 |
| 2 | C1-C2-O4-C5 -173°; C2-O4-C5-C6 67°; O4-C5-C6-C7 31°; C5-C6-C7-O8 -71°; C6-C7-O8-H18 -54° | 6.90 |
| 3 | C1-C2-O4-C5 -179°; C2-O4-C5-C6 75°; O4-C5-C6-C7 89°; C5-C6-C7-O8 74°; C6-C7-O8-H18 -26°; hydrogen bond O8-H···O10 2.02 Å | 8.14 |
| 4 | C1-C2-O4-C5 -173°; C2-O4-C5-C6 75°; O4-C5-C6-C7 73°; C5-C6-C7-O8 -66°; C6-C7-O8-H18 61° | 8.20 |
| 5 | C1-C2-O4-C5 -180°; C2-O4-C5-C6 75°; O4-C5-C6-C7 90°; C5-C6-C7-O8 179°; C6-C7-O8-H18 66° | 12.62 |

19
CC(=O)O/C(CCO)=N/O conformer 1, 0.00 kJ/mol
C -0.79 -0.76 -2.96
C -0.71 -0.58 -1.48
O -1.64 -0.52 -0.72
O 0.58 -0.50 -1.07
C 0.81 -0.44 0.29
C 1.05 0.90 0.91
C -0.16 1.42 1.69
O -1.22 1.83 0.85
N 0.87 -1.58 0.86
O 1.16 -1.43 2.22
H -1.83 -0.73 -3.27
H -0.22 0.02 -3.45
H -0.35 -1.72 -3.23
H 1.89 0.80 1.60
H 1.30 1.61 0.12
H -0.48 0.67 2.41
H 0.15 2.31 2.24
H -1.61 1.04 0.46
H 1.20 -2.34 2.52

19
CC(=O)O/C(CCO)=N/O conformer 2, 6.90 kJ/mol
C 1.68 -2.14 -0.83
C 1.08 -1.18 0.14
O 1.67 -0.52 0.96
O -0.27 -1.13 -0.01
C -0.92 -0.15 0.73
C -0.67 1.28 0.39
C -0.36 1.54 -1.08
O 0.91 1.08 -1.49
N -1.74 -0.62 1.58
O -2.43 0.41 2.23
H 1.13 -3.08 -0.82
H 2.72 -2.30 -0.58
H 1.59 -1.71 -1.82
H -1.57 1.84 0.67
H 0.14 1.65 1.01
H -0.45 2.62 -1.26
H -1.08 1.04 -1.72
H 1.57 1.45 -0.91
H -3.01 -0.08 2.81

19
CC(=O)O/C(CCO)=N/O conformer 3, 8.14 kJ/mol
C 1.38 -2.42 1.79
C 1.35 -1.11 1.08
O 2.29 -0.50 0.64
O 0.06 -0.65 0.98
C -0.08 0.55 0.32
C 0.03 0.54 -1.17
C -1.32 0.28 -1.85
O -2.18 1.39 -1.81
N -0.40 1.52 1.08
O -0.67 2.68 0.32
H 0.94 -2.31 2.78
H 2.40 -2.77 1.87
H 0.77 -3.15 1.25
H 0.43 1.49 -1.52
H 0.73 -0.25 -1.45
H -1.79 -0.59 -1.38
H -1.14 0.04 -2.90
H -1.95 1.94 -1.05
H -0.85 3.33 1.01

19
CC(=O)O/C(CCO)=N/O conformer 4, 8.20 kJ/mol
C -1.52 1.09 -2.39
C -1.48 0.52 -1.01
O -2.30 -0.19 -0.49
O -0.33 0.91 -0.37
C -0.11 0.32 0.87
C 0.34 -1.10 0.88
C 1.79 -1.23 0.42
O 1.98 -0.87 -0.93
N -0.19 1.14 1.84
O 0.17 0.52 3.05
H -1.28 2.15 -2.36
H -2.51 0.94 -2.81
H -0.78 0.59 -3.00
H -0.31 -1.68 0.21
H 0.24 -1.49 1.89
H 2.43 -0.63 1.08
H 2.10 -2.27 0.50
H 1.72 0.05 -1.04
H 0.03 1.23 3.68

CC(=O)O/C(CCc1ccccc1)=N/O

| conformer | shape | ΔE (kJ/mol) |
| --- | --- | --- |
| 1 | C1-C2-O4-C5 172°; C2-O4-C5-C6 -68°; O4-C5-C6-C7 -61°; C5-C6-C7-C8 72°; C6-C7-C8-C9 -117° | 0.00 |
| 2 | C1-C2-O4-C5 177°; C2-O4-C5-C6 -62°; O4-C5-C6-C7 118°; C5-C6-C7-C8 -179°; C6-C7-C8-C9 90° | 4.03 |
| 3 | C1-C2-O4-C5 178°; C2-O4-C5-C6 -76°; O4-C5-C6-C7 -92°; C5-C6-C7-C8 179°; C6-C7-C8-C9 79° | 4.66 |
| 4 | C1-C2-O4-C5 178°; C2-O4-C5-C6 -66°; O4-C5-C6-C7 -33°; C5-C6-C7-C8 -57°; C6-C7-C8-C9 -53° | 6.19 |
| 5 | C1-C2-O4-C5 179°; C2-O4-C5-C6 -75°; O4-C5-C6-C7 -89°; C5-C6-C7-C8 178°; C6-C7-C8-C9 -177° | 9.54 |